# Bonds broken and formed (computed, gas phase, 298.15 K, bond dissociation enthalpies in kJ/mol, ±2 kJ/mol)

NC(CS)CC=O + ClCl (chlorine) → SCCl + NC(Cl)CC=O
Broken: C-C in NC(CS)CC=O 324.2, Cl-Cl in ClCl (chlorine) 242.0
Formed: C-Cl in SCCl 318.0, C-Cl in NC(Cl)CC=O 338.1
ΔH = 566.2 - 656.1 = -89.9 kJ/mol

NC(CS)CCO + ClCl (chlorine) → NC(Cl)CS + OCCCl
Broken: C-C in NC(CS)CCO 351.9, Cl-Cl in ClCl (chlorine) 242.0
Formed: C-Cl in NC(Cl)CS 337.0, C-Cl in OCCCl 360.0
ΔH = 593.9 - 697.0 = -103.1 kJ/mol

NCC(N)CCl + ClCl (chlorine) → NC(Cl)CCl + NCCl
Broken: C-C in NCC(N)CCl 310.0, Cl-Cl in ClCl (chlorine) 242.0
Formed: C-Cl in NC(Cl)CCl 327.2, C-Cl in NCCl 342.8
ΔH = 552.0 - 670.0 = -118.0 kJ/mol

NCCC(N)CC(N)=O + OO (hydrogen peroxide) → NO (hydroxylamine) + NCCC(O)CC(N)=O
Broken: N-C in NCCC(N)CC(N)=O 356.8, O-O in OO (hydrogen peroxide) 209.5
Formed: N-O in NO (hydroxylamine) 265.9, C-O in NCCC(O)CC(N)=O 411.1
ΔH = 566.3 - 677.0 = -110.7 kJ/mol

NCCC(N)CC1CC1 + ClCl (chlorine) → NCCl + NC(CCl)CC1CC1
Broken: C-C in NCCC(N)CC1CC1 344.7, Cl-Cl in ClCl (chlorine) 242.0
Formed: C-Cl in NCCl 342.8, C-Cl in NC(CCl)CC1CC1 362.8
ΔH = 586.7 - 705.6 = -118.9 kJ/mol

NCCC(N)CN + N (ammonia) → NN (hydrazine) + CC(N)CCN
Broken: N-C in NCCC(N)CN 364.0, N-H in N (ammonia) 448.6
Formed: N-N in NN (hydrazine) 273.5, C-H in CC(N)CCN 426.3
ΔH = 812.6 - 699.8 = 112.8 kJ/mol

NCCC(N)C[N+](=O)[O-] + CCl (chloromethane) → C (methane) + NCC(Cl)C(N)C[N+](=O)[O-]
Broken: H-C in NCCC(N)C[N+](=O)[O-] 419.1, C-Cl in CCl (chloromethane) 349.7
Formed: H-C in C (methane) 438.0, C-Cl in NCC(Cl)C(N)C[N+](=O)[O-] 360.1
ΔH = 768.8 - 798.1 = -29.3 kJ/mol